Bonds broken and formed, computed (isolated molecules, 298.15 K, bond dissociation enthalpies in kJ/mol, machine-learned potential, ±1.9 kJ/mol)

CC#CC1=CC1 + chlorine, ClCl → CC#CC1=CC1Cl + hydrogen chloride, Cl
Broken: C-H in CC#CC1=CC1 415.5, Cl-Cl in chlorine, ClCl 242.0
Formed: C-Cl in CC#CC1=CC1Cl 365.0, H-Cl in hydrogen chloride, Cl 431.1
ΔH = 657.5 - 796.1 = -138.6 kJ/mol